## Enthalpies of homolysis (computed, gas phase, 298.15 K, machine-learned potential, ±1.9 kJ/mol)

### NCO[SiH2]CF

bond	radicals formed	enthalpy of homolysis (kJ/mol)
C-Si	NCO[SiH2] + [CH2]F	357
C-N	[NH2] + [CH2]O[SiH2]CF	375
Si-H	NCO[SiH]CF + [H]	393
C-H	NCO[SiH2][CH]F + [H]	396
C-H	N[CH]O[SiH2]CF + [H]	397
C-O	[CH2]N + [O][SiH2]CF	401
N-H	[NH]CO[SiH2]CF + [H]	426
C-F	[CH2][SiH2]OCN + [F]	435
O-Si	NC[O] + FC[SiH2]	481

### C=CCC1COC(=O)C1

bond	radicals formed	enthalpy of homolysis (kJ/mol)
C-C	[CH2]C=C + O=C1C[CH]CO1	310
C-H	C=C[CH]C1COC(=O)C1 + [H]	362
C-H	C=CCC1[CH]C(=O)OC1 + [H]	401
C-H	C=CCC1[CH]OC(=O)C1 + [H]	407
C-H	C=CC[C]1COC(=O)C1 + [H]	408
C-C	[CH]=C + [CH2]C1COC(=O)C1	425
C-H	C=[C]CC1COC(=O)C1 + [H]	452
C-H	[CH]=CCC1COC(=O)C1 + [H]	466